## Computed reaction enthalpies from bond strengths (gas phase, 298.15 K, bond dissociation enthalpies in kJ/mol, from a machine-learned potential, ±2 kJ/mol)

C=CCC(C)CC(=O)O + O → OO + C=CCC(C)CC=O: ΔH 373.2 kJ/mol
  broken: O-C in C=CCC(C)CC(=O)O 457.6, O-H in O 496.4
  formed: O-O in OO 209.5, C-H in C=CCC(C)CC=O 371.3

C=CCC(C)CC(F)(F)F + C → C=CCC(C)C + CC(F)(F)F: ΔH 4.7 kJ/mol
  broken: C-C in C=CCC(C)CC(F)(F)F 382.4, C-H in C 438.0
  formed: C-C in C=CCC(C)C 371.7, C-H in CC(F)(F)F 444.0

C=CCC(C)CCC + OO → O + C=C(O)CC(C)CCC: ΔH -294.9 kJ/mol
  broken: H-C in C=CCC(C)CCC 449.5, O-O in OO 209.5
  formed: H-O in O 496.4, C-O in C=C(O)CC(C)CCC 457.5

C=CCC(C)CCN + [H][H] → CCCCN + C=CC: ΔH -37.1 kJ/mol
  broken: C-C in C=CCC(C)CCN 304.6, H-H in [H][H] 435.4
  formed: C-H in CCCCN 411.5, C-H in C=CC 365.6

C=CCC(C)CCl + Br → C=CCC(Br)CCl + C: ΔH 3.7 kJ/mol
  broken: C-C in C=CCC(C)CCl 369.4, Br-H in Br 364.7
  formed: C-Br in C=CCC(Br)CCl 292.4, C-H in C 438.0

C=CCC(C)CNC(C)=O + Cl → CC(=O)NCC(C)Cl + C=CC: ΔH 13.1 kJ/mol
  broken: C-C in C=CCC(C)CNC(C)=O 311.7, Cl-H in Cl 431.1
  formed: C-Cl in CC(=O)NCC(C)Cl 364.1, C-H in C=CC 365.6